Reaction energies (computed, gas phase, 298.15 K, ±0.6 kcal/mol)

reaction: type; reaction enthalpy (kcal/mol); Gibbs energy of reaction (kcal/mol)
- C=CCNC(=O)CN + hydrogen bromide (Br) → NCC(=O)NCCCBr: addition of hydrogen bromide to the C=C bond; -18.8; -7.6